Computed reaction energies (isolated molecules, 298.15 K, from a machine-learned potential, ±0.7 kcal/mol)

| reaction | type | reaction enthalpy (kcal/mol) |
| --- | --- | --- |
| O=C(O)CNC(=O)OCC(=O)O + CO -> COC(=O)CNC(=O)OCC(=O)O + O | esterification with methanol | -5.2 |
| O=C(O)CNC(=O)OCC(=O)O + CO -> COC(=O)COC(=O)NCC(=O)O + O | esterification with methanol | -5.2 |
| O=C(O)CNC(=O)OCC(=O)O -> COC(=O)NCC(=O)O + O=C=O | loss of carbon dioxide | -7.5 |
| O=C(O)CNC(=O)OCC(=O)O + O -> NCC(=O)O + O=C(O)COC(=O)O | hydrolysis of the C(=O)-N bond | 8.3 |